A relaxed molecule, calculated positions (Å). Atoms in the order of the SMILES, hydrogens last

29
C6H13O8PS
C -2.176 -1.488 -3.343
O -2.099 -0.220 -2.672
P -1.600 -0.198 -1.189
O -0.333 -0.874 -0.919
O -2.847 -0.723 -0.405
C -2.712 -0.999 1.001
O -1.566 1.354 -0.882
C -0.296 1.970 -0.770
C 0.363 1.616 0.544
O -0.188 1.159 1.506
O 1.674 1.919 0.475
C 2.445 1.626 1.627
S 3.332 0.074 1.450
C 2.073 -1.151 1.354
O 4.036 0.108 0.204
O 4.044 -0.072 2.685
H -1.226 -2.012 -3.260
H -2.395 -1.270 -4.381
H -2.975 -2.086 -2.911
H -3.681 -1.352 1.331
H -2.431 -0.095 1.533
H -1.957 -1.766 1.152
H -0.460 3.045 -0.800
H 0.368 1.689 -1.585
H 1.832 1.580 2.523
H 3.225 2.379 1.712
H 1.480 -1.116 2.265
H 1.457 -0.999 0.471
H 2.611 -2.095 1.283

SMILES: COP(=O)(OC)OCC(=O)OCS(C)(=O)=O